Calculated tautomers (isolated molecules, 298.15 K, ±0.4 to 0.8 kcal/mol):

tautomer A	tautomer B	ΔH (A to B) (kcal/mol)	ΔG (A to B) (kcal/mol)
CS(=O)(=O)C=C(O)c1cccc(C#N)c1	CS(=O)(=O)CC(=O)c1cccc(C#N)c1	-3.5	-3.7
N#CC1=CC(=CO)N=N1	N#Cc1cc(C=O)n[nH]1	-21.6	-21.9
N#CC1=CC(C=O)N=N1	N#Cc1cc(C=O)n[nH]1	-32.6	-32.0
N#Cc1cc(C=O)[nH]n1	N#Cc1cc(C=O)n[nH]1	1.2	1.1
CN(C)C=CC=[N+]([O-])O	CN(C)C=CC[N+](=O)[O-]	-5.7	-6.0
C=C(O)OC(C=[N+]([O-])O)C(=O)NCC(C)(C)C	CC(=O)OC(C[N+](=O)[O-])C(=O)NCC(C)(C)C	-41.7	-42.8
CC(=O)OC(C=[N+]([O-])O)C(O)=NCC(C)(C)C	CC(=O)OC(C[N+](=O)[O-])C(=O)NCC(C)(C)C	-28.3	-28.3
CC(=O)OC(C[N+](=O)[O-])C(O)=NCC(C)(C)C	CC(=O)OC(C[N+](=O)[O-])C(=O)NCC(C)(C)C	-16.8	-16.7
CC(=O)OC(C[N+](=O)[O-])=C(O)NCC(C)(C)C	CC(=O)OC(C[N+](=O)[O-])C(=O)NCC(C)(C)C	-23.4	-23.9
OCCC1=C(O)OC1	O=C1OCC1CCO	-29.9	-29.7
NC(C(=O)NCBr)=[N+]([O-])O	NC(C(=O)NCBr)[N+](=O)[O-]	-3.4	-3.6
N=C(C(O)NCBr)[N+](=O)[O-]	NC(C(=O)NCBr)[N+](=O)[O-]	-24.0	-24.0
NC(C(O)=NCBr)[N+](=O)[O-]	NC(C(=O)NCBr)[N+](=O)[O-]	-14.4	-14.2
NC(C(O)=NCBr)=[N+]([O-])O	NC(C(=O)NCBr)[N+](=O)[O-]	-16.1	-16.3
OC=CC(CF)CC(F)F	O=CCC(CF)CC(F)F	-8.2	-8.0
O=NCC(Cl)N(c1nc(F)ns1)C(N=O)C(F)(F)F	ON=CC(Cl)N(C(=NO)C(F)(F)F)c1nc(F)ns1	-27.8	-27.3
O=NC(N(c1nc(F)ns1)C(Cl)C=NO)C(F)(F)F	ON=CC(Cl)N(C(=NO)C(F)(F)F)c1nc(F)ns1	-14.6	-14.3
O=NCC(Cl)N(C(=NO)C(F)(F)F)c1nc(F)ns1	ON=CC(Cl)N(C(=NO)C(F)(F)F)c1nc(F)ns1	-16.6	-16.4
C#CC=C(O)OC(C=C)C(C)=O	C#CCC(=O)OC(C=C)C(C)=O	-17.7	-17.9
C#CCC(=O)OC(=CC)C(=C)O	C#CCC(=O)OC(C=C)C(C)=O	-7.6	-8.0
C#CCC(=O)OC(C=C)=C(C)O	C#CCC(=O)OC(C=C)C(C)=O	-5.6	-6.2
C#CCC(=O)OC(=CC)C(C)=O	C#CCC(=O)OC(C=C)C(C)=O	4.4	4.4
N=CC(O)NC1=CC=CC(=S)C1	NCC(=O)Nc1cccc(S)c1	-43.1	-43.0
NCC(=O)N=C1CC=CC(=S)C1	NCC(=O)Nc1cccc(S)c1	-34.9	-34.2
NCC(O)=NC1=CC(=S)CC=C1	NCC(=O)Nc1cccc(S)c1	-35.5	-35.1
NC=C(O)NC1=CC=CC(=S)C1	NCC(=O)Nc1cccc(S)c1	-45.0	-44.8
C=C(O)c1nnncc1C(C)c1ccnnc1	CC(=O)c1nnncc1C(C)c1ccnnc1	-9.6	-10.3
C=CN1CCC(C2CC2)C=C1O	C=CN1CCC(C2CC2)CC1=O	-22.4	-22.3